Calculated bond strengths of CC(N)OO (isolated molecules, 298.15 K, some bonds left out, ±0.4 kcal/mol)

bond: radicals formed | bond dissociation enthalpy (kcal/mol)
C-H: [CH2]C(N)OO + hydrogen atom, [H] | 103.2
N-H: CC([NH])OO + hydrogen atom, [H] | 103.1
O-H: CC(N)O[O] + hydrogen atom, [H] | 84.9
C-O: C[CH]N + [O]O | 71.5
O-O: CC(N)[O] + hydroxyl radical, [OH] | 46.2